Effects of one substituent (computed, gas phase, 298.15 K, ±0.02 eV):

Bond dissociation enthalpy:

| substituent | molecule | product | bond dissociation enthalpy (eV) |
| --- | --- | --- | --- |
| amino | NCC#CCc1ccccc1 | N[CH]C#CCc1ccccc1 + [H] | 3.551 |
| acetamido | CC(=O)NCC#CCc1ccccc1 | CC(=O)N[CH]C#CCc1ccccc1 + [H] | 3.572 |
| mercapto | SCC#CCc1ccccc1 | S[CH]C#CCc1ccccc1 + [H] | 3.622 |
| acetyl | CC(=O)CC#CCc1ccccc1 | CC(=O)[CH]C#CCc1ccccc1 + [H] | 3.695 |
| ethyl | CCCC#CCc1ccccc1 | CC[CH]C#CCc1ccccc1 + [H] | 3.818 |
| fluoro | FCC#CCc1ccccc1 | F[CH]C#CCc1ccccc1 + [H] | 3.833 |
| aminomethyl | NCCC#CCc1ccccc1 | NC[CH]C#CCc1ccccc1 + [H] | 3.897 |
| trifluoromethyl | FC(F)(F)CC#CCc1ccccc1 | FC(F)(F)[CH]C#CCc1ccccc1 + [H] | 3.959 |

Deprotonation enthalpy:

| substituent | molecule | product | deprotonation enthalpy (eV) |
| --- | --- | --- | --- |
| cyano | N#CN1CCC(C(N)=O)CC1=O | N#CN1CC[C-](C(N)=O)CC1=O | 15.404 |
| formyl | NC(=O)C1CCN(C=O)C(=O)C1 | NC(=O)[C-]1CCN(C=O)C(=O)C1 | 15.617 |
| fluoro | NC(=O)C1CCN(F)C(=O)C1 | NC(=O)[C-]1CCN(F)C(=O)C1 | 15.642 |
| mercapto | NC(=O)C1CCN(S)C(=O)C1 | NC(=O)[C-]1CCN(S)C(=O)C1 | 15.724 |
| acetamido | CC(=O)NN1CCC(C(N)=O)CC1=O | CC(=O)NN1CC[C-](C(N)=O)CC1=O | 15.739 |
| hydroxymethyl | NC(=O)C1CCN(CO)C(=O)C1 | NC(=O)[C-]1CCN(CO)C(=O)C1 | 15.777 |
| amino | NC(=O)C1CCN(N)C(=O)C1 | NC(=O)[C-]1CCN(N)C(=O)C1 | 15.856 |
| methyl | CN1CCC(C(N)=O)CC1=O | CN1CC[C-](C(N)=O)CC1=O | 15.908 |